**Proton affinities of C#CCC(C)N(C)C, computed (isolated molecules, 298.15 K, ±1.9 kJ/mol)**

ion formed,atom,proton affinity (kJ/mol)
C#CCC(C)[NH+](C)C,N,978.9